# Computed dissociation curves (gas phase, molecules kept rigid in the shapes that they have in contact, zero with the same shapes far apart, ±0.004 eV)

## C1O[C@@H]1[C@@H]1CO1 and C#C, C···C

distance (Å),interaction energy (eV)
2.98,-0.131
3.18,-0.175
3.38,-0.186
3.58,-0.179
3.78,-0.164
4.08,-0.134
4.38,-0.105
4.88,-0.068
5.38,-0.043
6.38,-0.018
7.38,-0.008
9.38,-0.002

## OO and C1=CCC=C1, H···C

distance (Å),interaction energy (eV)
1.95,-0.099
2.15,-0.194
2.35,-0.216
2.55,-0.204
2.75,-0.178
3.05,-0.136
3.35,-0.101
3.85,-0.061
4.35,-0.037
5.35,-0.015
6.35,-0.007
8.35,-0.002

## C[C@@H](C=O)N=O and C, C···C

distance (Å),interaction energy (eV)
3.03,-0.031
3.23,-0.064
3.43,-0.071
3.63,-0.067
3.83,-0.058
4.13,-0.044
4.43,-0.031
4.93,-0.017
5.43,-0.010
6.43,-0.004
7.43,-0.002
9.43,0.000